## Reaction enthalpies from bond strengths (computed, isolated molecules, 298.15 K, bond dissociation enthalpies in kJ/mol, machine-learned potential, ±2 kJ/mol)

O=C(CC1CC1)SCF + C → CSCF + O=CCC1CC1: ΔH 65.0 kJ/mol
  broken: S-C in O=C(CC1CC1)SCF 308.9, C-H in C 438.0
  formed: S-C in CSCF 309.7, C-H in O=CCC1CC1 372.2